## Calculated bonds broken and formed (isolated molecules, 298.15 K, bond dissociation enthalpies in kcal/mol, ±0.6 kcal/mol)

Clc1ccc(C2C=CCC2)cc1 + chlorine, ClCl -> Clc1ccc(C2C=CCC2Cl)cc1 + hydrogen chloride, Cl: ΔH -30.8 kcal/mol
  broken: C-H in Clc1ccc(C2C=CCC2)cc1 97.2, Cl-Cl in chlorine, ClCl 57.8
  formed: C-Cl in Clc1ccc(C2C=CCC2Cl)cc1 82.8, H-Cl in hydrogen chloride, Cl 103.0

FC(F)(F)C1=CCCC1c1ccco1 + chlorine, ClCl -> FC(F)(F)C1=CCCC1c1cc(Cl)co1 + hydrogen chloride, Cl: ΔH -26.1 kcal/mol
  broken: C-H in FC(F)(F)C1=CCCC1c1ccco1 119.9, Cl-Cl in chlorine, ClCl 57.8
  formed: C-Cl in FC(F)(F)C1=CCCC1c1cc(Cl)co1 100.8, H-Cl in hydrogen chloride, Cl 103.0